## Length of the C-C bond by substituent (calculated, isolated molecules)

substituent      molecule             length of the C-C bond (Å)
4-methoxyphenyl  COc1ccc(CC(N)=O)cc1  1.526
methylthio       CSCC(N)=O            1.522
isopropyl        CC(C)CC(N)=O         1.515
fluoro           NC(=O)CF             1.514
dimethylamino    CN(C)CC(N)=O         1.521

substituent  molecule                         length of the C-C bond (Å)
methoxy      COCC(=O)Nc1cccc(Cl)c1            1.518
phenyl       O=C(Cc1ccccc1)Nc1cccc(Cl)c1      1.528
chloro       O=C(CCl)Nc1cccc(Cl)c1            1.522
nitro        O=C(C[N+](=O)[O-])Nc1cccc(Cl)c1  1.533
vinyl        C=CCC(=O)Nc1cccc(Cl)c1           1.526